Computed isomers (gas phase, 298.15 K, machine-learned potential, ±0.012 eV)

**C17H19ClO3**

isomer                                            relative enthalpy (eV)
C#Cc1ccc(OC)c(Cl)c1C(O)(O)[C@@H]1CC[C@@H](C=C)C1  0.052
C#Cc1ccc(OC)c(Cl)c1C(O)(O)[C@@H]1CC[C@H](C=C)C1   0.000

**C9H10O4**

isomer                 relative enthalpy (eV)
O=C(O)C/C=C/OCc1ccco1  0.019
O=C(O)C/C=C\OCc1ccco1  0.000